Geometry (calculated, gas phase, Å, at the energy minimum)

37
C13H19N3O2
N -1.44 -1.64 -1.39
O -0.50 3.20 -0.54
C -0.29 -1.93 1.97
C -1.40 2.19 -0.95
H -2.34 2.68 -1.21
H 0.88 -0.53 3.11
C 0.64 -0.43 -1.61
C 1.02 -1.26 2.31
C -0.02 -1.93 -3.32
C -1.16 -2.21 -2.57
H 1.24 1.60 -1.19
H -1.53 -0.22 2.32
H -1.89 -2.92 -2.94
H -1.04 1.70 -1.86
C -0.54 -0.78 -0.94
C -1.26 -0.87 1.49
H -2.64 0.66 -0.14
H 0.01 2.85 0.21
C 1.40 0.59 -0.81
N 2.19 2.00 1.77
H 0.33 1.52 2.25
H -0.12 -2.67 1.19
O 1.56 -0.63 1.15
H 2.76 1.16 1.80
H 2.55 2.60 1.04
H -2.19 -1.32 1.13
H 0.13 -2.43 -4.26
C -0.69 -0.01 0.35
N 0.86 1.63 1.39
H 1.80 -0.78 -3.38
C 0.91 -1.02 -2.83
H 1.78 -1.98 2.62
C -1.70 1.15 0.12
H 2.47 0.39 -0.77
C 0.78 0.43 0.59
H -1.87 1.67 1.07
H -0.69 -2.45 2.84
SMILES: NN[C@]12Cc3cccnc3[C@@]1(CCO)CCCO2

16
C5H6BNO2S
O -1.52 0.04 2.40
C -1.13 -0.81 -1.74
C 1.07 0.02 -0.39
H 1.25 1.55 2.04
C -1.25 -0.47 -0.40
H 0.26 -0.92 -3.38
N 1.21 -0.29 -1.68
C 0.12 -0.68 -2.33
O 0.47 1.25 2.52
H -1.98 -1.15 -2.31
S 2.58 0.46 0.44
C -0.14 -0.02 0.32
H -2.20 -0.53 0.10
H 3.25 0.68 -0.70
H -1.61 0.40 3.28
B -0.36 0.45 1.81
SMILES: OB(O)c1cccnc1S

29
C11H15N3
H -0.53 -0.74 -1.25
N 1.31 0.82 -0.24
C 3.42 -2.33 1.13
C -0.11 -1.47 0.73
H -2.75 0.38 -1.98
H -2.70 -1.36 -0.22
H -0.46 -1.28 1.75
C -2.89 0.68 -0.94
C -2.26 -0.37 -0.03
H 3.99 -3.18 1.47
C 1.39 -1.40 0.71
H -2.67 2.78 -1.40
C -2.24 2.04 -0.72
N 3.36 -0.11 0.26
H -0.42 -2.49 0.47
C -0.12 0.92 0.00
C 4.05 -1.17 0.70
H -3.96 0.74 -0.76
C 2.04 -0.23 0.26
H -2.46 2.38 0.30
N 2.09 -2.44 1.13
C -0.75 -0.45 -0.22
H -0.27 2.93 -0.73
H 1.83 1.68 -0.33
H 5.12 -1.08 0.71
H -2.47 -0.13 1.01
H -0.50 1.69 -1.95
H -0.31 1.21 1.05
C -0.73 1.96 -0.91
SMILES: c1cnc2c(n1)C[C@H]1CCCC[C@@H]1N2